Relaxed molecules: computed positions (Å); atoms in the order of the SMILES, hydrogens last

# O=[N+]([O-])c1ccc(/N=C/C=C\CCO)cc1

atom  x (Å)   y (Å)   z (Å)
O1    4.007   -2.037  -4.088
N2    3.583   -0.986  -3.629
O3    3.840   0.123   -4.077
C4    2.701   -1.060  -2.461
C5    2.217   0.117   -1.913
C6    1.382   0.044   -0.807
C7    1.044   -1.200  -0.263
N8    0.227   -1.323  0.874
C9    -0.813  -0.577  0.938
C10   -1.660  -0.599  2.119
C11   -2.694  0.234   2.326
C12   -3.121  1.351   1.425
C13   -2.410  2.655   1.794
O14   -1.010  2.569   1.607
C15   1.571   -2.369  -0.819
C16   2.392   -2.306  -1.932
H17   2.499   1.063   -2.346
H18   1.012   0.951   -0.348
H19   -1.081  0.092   0.119
H20   -1.400  -1.340  2.863
H21   -3.234  0.138   3.261
H22   -4.197  1.505   1.515
H23   -2.908  1.129   0.381
H24   -2.649  2.935   2.823
H25   -2.752  3.455   1.140
H26   -0.665  1.947   2.252
H27   1.321   -3.318  -0.368
H28   2.798   -3.195  -2.387

Double bonds: O1=N2, N8=C9, C10=C11
Aromatic bonds: C4:C5, C4:C16, C5:C6, C6:C7, C7:C15, C15:C16

N8=C9 E: C7 and C10 on opposite sides
C10=C11 Z: C9 and C12 on the same side

# C[Si](C)(C)CC#CC=O

atom  x (Å)   y (Å)   z (Å)
C1    -1.584  1.183   0.015
Si2   0.078   0.687   0.693
C3    0.878   2.109   1.597
C4    -0.070  -0.806  1.793
C5    1.208   0.243   -0.771
C6    0.661   -0.866  -1.523
C7    0.154   -1.813  -2.084
C8    -0.459  -2.898  -2.807
O9    -0.358  -4.064  -2.494
H10   -2.268  1.449   0.821
H11   -1.500  2.044   -0.649
H12   -2.033  0.365   -0.549
H13   0.995   2.976   0.947
H14   1.864   1.833   1.973
H15   0.270   2.412   2.450
H16   -0.713  -0.595  2.649
H17   -0.498  -1.650  1.250
H18   0.903   -1.115  2.176
H19   1.321   1.118   -1.413
H20   2.197   -0.016  -0.385
H21   -1.047  -2.597  -3.686

Double bond: C8=O9
Triple bond: C6#C7